## Vibrations, computed (isolated molecules, harmonic)

### COC1CCN(C2CC2)CC1, C9H17NO

Vibrational wavenumbers, cm⁻¹: 58, 80, 104, 161, 170, 219, 245, 272, 298, 356, 434, 453, 458, 488, 514, 582, 761, 802, 827, 840, 857, 900, 938, 976, 984, 1014, 1027, 1049, 1065, 1073, 1074, 1136, 1143, 1151, 1163, 1171, 1186, 1202, 1213, 1218, 1238, 1245, 1287, 1290, 1316, 1339, 1350, 1377, 1400, 1409, 1415, 1429, 1460, 1480, 1481, 1498, 1501, 1503, 1512, 1515, 1519, 2907, 2912, 2951, 2997, 3044, 3052, 3053, 3059, 3084, 3087, 3098, 3105, 3136, 3148, 3153, 3238, 3249
Zero-point energy: 159.4 kcal/mol
Entropy at 298.15 K (vibrations below 60 cm^-1 counted as 60): 430.5 J/(mol K)
Rotational constants (GHz): 3.260, 0.534, 0.485

### C=C[C@@H](CC)OC/C=C/c1ccc(N)cc1, C14H19NO

Vibrational wavenumbers, cm⁻¹: 16, 21, 32, 68, 82, 95, 110, 139, 190, 200, 240, 257, 284, 288, 328, 333, 366, 389, 415, 425, 459, 485, 511, 557, 588, 616, 652, 691, 731, 768, 796, 819, 828, 854, 865, 879, 945, 950, 952, 971, 973, 994, 1008, 1024, 1032, 1056, 1082, 1092, 1117, 1141, 1146, 1159, 1198, 1198, 1234, 1274, 1295, 1308, 1313, 1320, 1322, 1327, 1355, 1361, 1365, 1399, 1403, 1413, 1464, 1470, 1486, 1499, 1503, 1516, 1558, 1627, 1655, 1673, 1690, 1702, 3000, 3020, 3039, 3040, 3083, 3089, 3111, 3127, 3135, 3135, 3150, 3152, 3166, 3170, 3183, 3192, 3230, 3569, 3672
Zero-point energy: 189.0 kcal/mol
Entropy at 298.15 K (vibrations below 60 cm^-1 counted as 60): 549.6 J/(mol K)
Rotational constants (GHz): 1.006, 0.206, 0.196

### CC(=O)NC#C[C@@H]1[C@@H](SCn2ncnn2)CCC[C@H]1C(C)(C)C, C16H25N5OS

Vibrational wavenumbers, cm⁻¹: 31, 38, 48, 63, 63, 78, 89, 100, 106, 112, 118, 136, 143, 175, 200, 212, 250, 261, 271, 287, 314, 324, 330, 346, 348, 359, 370, 378, 389, 414, 433, 442, 452, 466, 488, 503, 531, 569, 597, 661, 678, 710, 730, 738, 773, 788, 825, 854, 873, 889, 891, 919, 936, 949, 953, 962, 975, 986, 1008, 1022, 1023, 1042, 1047, 1051, 1058, 1067, 1110, 1118, 1132, 1141, 1150, 1166, 1196, 1219, 1237, 1245, 1251, 1261, 1271, 1276, 1285, 1306, 1316, 1322, 1337, 1343, 1356, 1360, 1374, 1379, 1388, 1392, 1395, 1399, 1400, 1406, 1432, 1452, 1476, 1483, 1488, 1489, 1492, 1493, 1494, 1497, 1504, 1507, 1512, 1520, 1528, 1781, 2339, 2986, 3010, 3014, 3019, 3023, 3023, 3025, 3029, 3033, 3052, 3077, 3090, 3092, 3093, 3098, 3100, 3110, 3117, 3118, 3129, 3161, 3166, 3170, 3296, 3620
Zero-point energy: 254.3 kcal/mol
Entropy at 298.15 K (vibrations below 60 cm^-1 counted as 60): 679.0 J/(mol K)
Rotational constants (GHz): 0.319, 0.221, 0.159

### O=C([C@@H]1CCS[C@@H]1Cl)N(/C=C/C1CCCC1)[C@@]12CNC[C@@H]1CCN2, C18H28ClN3OS

Vibrational wavenumbers, cm⁻¹: 21, 24, 31, 37, 40, 50, 63, 86, 106, 124, 146, 150, 158, 167, 195, 213, 218, 243, 272, 287, 306, 337, 345, 376, 399, 420, 425, 457, 490, 507, 540, 577, 607, 614, 628, 666, 684, 698, 703, 715, 750, 760, 783, 788, 811, 826, 834, 862, 867, 870, 892, 896, 904, 906, 937, 962, 964, 976, 979, 982, 986, 998, 1008, 1010, 1021, 1041, 1046, 1056, 1063, 1079, 1082, 1096, 1121, 1140, 1141, 1145, 1187, 1192, 1199, 1210, 1211, 1228, 1232, 1244, 1247, 1252, 1261, 1269, 1293, 1298, 1298, 1303, 1310, 1314, 1316, 1319, 1331, 1334, 1338, 1340, 1342, 1347, 1350, 1365, 1370, 1377, 1397, 1437, 1461, 1469, 1488, 1490, 1492, 1497, 1501, 1503, 1504, 1504, 1511, 1526, 1699, 1715, 2982, 3022, 3033, 3037, 3038, 3040, 3055, 3064, 3066, 3067, 3071, 3076, 3089, 3096, 3096, 3102, 3109, 3116, 3120, 3123, 3127, 3128, 3128, 3136, 3167, 3172, 3494, 3523
Zero-point energy: 282.9 kcal/mol
Entropy at 298.15 K (vibrations below 60 cm^-1 counted as 60): 672.9 J/(mol K)
Rotational constants (GHz): 0.199, 0.195, 0.118

### O=C([C@@H]1CCS[C@@H]1Cl)N(/C=C/C1CCCC1)[C@]12CNC[C@@H]1CCN2, C18H28ClN3OS

Vibrational wavenumbers, cm⁻¹: 18, 22, 28, 36, 47, 57, 73, 94, 105, 118, 132, 153, 158, 168, 195, 210, 221, 225, 244, 272, 292, 339, 355, 358, 400, 410, 452, 487, 492, 506, 530, 534, 593, 613, 626, 634, 660, 669, 696, 699, 740, 758, 775, 795, 812, 828, 832, 852, 866, 887, 891, 893, 906, 910, 929, 943, 962, 976, 979, 990, 994, 998, 1006, 1024, 1031, 1039, 1049, 1061, 1075, 1083, 1086, 1127, 1143, 1148, 1175, 1180, 1188, 1193, 1196, 1211, 1213, 1221, 1235, 1236, 1240, 1244, 1259, 1261, 1269, 1287, 1294, 1295, 1299, 1306, 1308, 1311, 1317, 1332, 1337, 1345, 1349, 1353, 1357, 1367, 1387, 1397, 1420, 1428, 1440, 1449, 1488, 1490, 1499, 1502, 1504, 1514, 1525, 1528, 1535, 1537, 1694, 1708, 2985, 3018, 3025, 3036, 3041, 3043, 3043, 3052, 3059, 3067, 3068, 3078, 3080, 3082, 3086, 3088, 3093, 3104, 3120, 3122, 3123, 3127, 3139, 3148, 3152, 3168, 3569, 3578
Zero-point energy: 282.8 kcal/mol
Entropy at 298.15 K (vibrations below 60 cm^-1 counted as 60): 673.8 J/(mol K)
Rotational constants (GHz): 0.232, 0.188, 0.130

### O=C([C@@H]1CCS[C@@H]1Cl)N(/C=C\C1CCCC1)[C@@]12CNC[C@@H]1CCN2, C18H28ClN3OS

Vibrational wavenumbers, cm⁻¹: 11, 28, 31, 37, 47, 58, 71, 91, 102, 114, 136, 156, 164, 189, 207, 223, 250, 271, 275, 307, 327, 341, 361, 390, 405, 433, 453, 495, 515, 537, 544, 574, 591, 605, 631, 639, 669, 684, 699, 716, 731, 762, 785, 836, 838, 844, 858, 860, 869, 873, 883, 894, 911, 928, 928, 934, 946, 955, 969, 981, 998, 1005, 1011, 1024, 1027, 1030, 1036, 1061, 1064, 1079, 1087, 1099, 1108, 1121, 1137, 1146, 1156, 1167, 1194, 1197, 1203, 1221, 1225, 1244, 1247, 1256, 1264, 1271, 1276, 1294, 1300, 1303, 1306, 1309, 1315, 1320, 1328, 1335, 1336, 1350, 1350, 1353, 1360, 1362, 1369, 1370, 1419, 1437, 1459, 1488, 1488, 1492, 1493, 1497, 1498, 1498, 1504, 1506, 1518, 1519, 1693, 1711, 3030, 3032, 3036, 3040, 3042, 3044, 3058, 3064, 3066, 3067, 3076, 3082, 3092, 3095, 3096, 3105, 3110, 3112, 3113, 3124, 3125, 3131, 3138, 3148, 3151, 3154, 3502, 3514
Zero-point energy: 283.3 kcal/mol
Entropy at 298.15 K (vibrations below 60 cm^-1 counted as 60): 665.0 J/(mol K)
Rotational constants (GHz): 0.238, 0.195, 0.126